Calculated reaction enthalpies from bond strengths (isolated molecules, 298.15 K, bond dissociation enthalpies in kJ/mol, ±2 kJ/mol)

CC(CC1CC1)CC1CC1 + C -> CCC1CC1 + CCCC1CC1
Broken: C-C in CC(CC1CC1)CC1CC1 354, C-H in C 438
Formed: C-C in CCC1CC1 363, C-H in CCCC1CC1 413
ΔH = 792 - 776 = 16 kJ/mol